Bond dissociation enthalpies (computed, gas phase, 298.15 K, ±1.9 kJ/mol)

CCC(C)CC(N)=O

bond  radicals formed           bond dissociation enthalpy (kJ/mol)
C-C   [CH3] + [CH2]C(C)CC(N)=O  374.0
C-C   [CH2]C + C[CH]CC(N)=O     364.2
C-C   CC[CH]CC(N)=O + [CH3]     373.1
C-C   C[CH]CC + [CH2]C(N)=O     354.3
C-C   [CH2]C(C)CC + N[C]=O      366.6
C-N   CCC(C)C[C]=O + [NH2]      411.9
C-H   [CH2]CC(C)CC(N)=O + [H]   421.2
C-H   C[CH]C(C)CC(N)=O + [H]    412.6
C-H   CC[C](C)CC(N)=O + [H]     406.1
C-H   [CH2]C(CC)CC(N)=O + [H]   424.4
C-H   CCC(C)[CH]C(N)=O + [H]    395.7
N-H   CCC(C)CC([NH])=O + [H]    468.5

C#Cc1ncco1

bond  radicals formed     bond dissociation enthalpy (kJ/mol)
C-C   [C]#C + [c]1ncco1   600.4
C-H   [C]#Cc1ncco1 + [H]  550.5
C-H   C#Cc1n[c]co1 + [H]  498.8
C-H   C#Cc1nc[c]o1 + [H]  507.6